# Computed geometry (gas phase, Å, at the energy minimum)

28
C14H13N
H -2.370 -1.997 0.108
C -1.774 -2.074 -2.031
C 0.926 1.506 -0.995
C -0.227 1.407 -1.903
H -1.321 -3.047 -1.927
C 2.037 0.190 0.824
H 2.926 0.140 0.212
C 0.847 -0.984 4.145
C 1.979 2.271 -1.331
H -1.888 0.514 -2.761
H -1.140 1.354 0.734
C 2.026 -0.407 2.076
H -3.274 -0.837 -0.968
C 0.868 -0.363 2.853
C -0.274 0.281 2.370
C -1.090 0.386 -2.036
H -0.363 2.258 -2.559
C -2.399 -1.452 -0.823
H -0.211 -1.162 -0.770
H 2.903 -0.913 2.452
H -1.166 0.313 2.978
C -1.086 -0.914 -1.350
H 2.007 2.789 -2.279
H 2.816 2.403 -0.660
H -2.229 -1.880 -2.991
C -0.254 0.868 1.115
C 0.901 0.836 0.328
N 0.829 -1.486 5.189

Structure: C=C(/C=C\C1CC1)c1ccc(C#N)cc1

16
C5H8N2O
C -0.213 -0.974 0.229
H 0.104 -0.445 -1.619
C -0.295 0.504 0.631
H -2.111 -1.393 0.703
H -1.137 -2.704 0.694
H -0.631 2.342 -1.378
H 1.748 1.209 0.187
H -1.308 0.836 0.395
O -0.411 -1.123 -1.166
N -1.189 -1.728 0.954
C 0.397 2.187 -1.077
H 1.157 2.758 -1.589
C 0.710 1.340 -0.096
N 2.200 -1.870 0.838
C 1.132 -1.504 0.585
H -0.151 0.564 1.709

Structure: C=CC[C@@](N)(O)C#N

22
C9H11NO
C 0.041 -2.529 -0.919
H 2.314 1.917 -1.272
C -0.078 -0.758 0.552
C 0.448 1.613 -0.220
H 0.954 0.284 -2.509
C 0.329 0.142 -0.455
H 0.889 2.506 -2.121
H 0.165 0.520 2.258
C -0.398 -0.362 1.966
H -0.096 -3.593 -1.062
H -0.102 -1.199 2.596
C 1.350 2.405 -1.139
H -2.466 -0.979 1.854
O -0.166 2.172 0.666
C -1.893 -0.098 2.138
H 1.484 3.395 -0.714
N -0.213 -2.069 0.306
H -2.120 0.138 3.177
C 0.468 -1.726 -1.967
H 0.674 -2.149 -2.938
C 0.622 -0.373 -1.718
H -2.206 0.743 1.522

Structure: CCc1ncccc1C(C)=O

16
C5H5F3O3
H -1.746 -1.799 1.366
F -0.729 1.475 -1.731
C -0.469 1.727 -0.441
C -0.706 -0.739 0.159
H 1.451 0.225 -1.454
C 0.122 0.529 0.253
C 1.449 0.088 -0.373
F 0.385 2.759 -0.406
F -1.604 2.119 0.128
O 1.561 -1.318 -0.086
H 0.253 0.786 1.304
O -1.661 -0.858 1.171
H -1.159 -0.820 -0.837
O 0.180 -2.942 0.624
H 2.311 0.583 0.060
C 0.362 -1.817 0.263

Structure: O=C1OC[C@@H](C(F)(F)F)[C@@H]1O

34
C13H19NO
C -2.964 -0.748 0.326
H 3.202 -0.152 -2.163
C 3.615 -1.827 0.747
C -0.570 0.706 1.331
C -2.584 0.624 -0.226
H 4.253 -2.567 1.212
H -2.384 -1.536 -0.159
H -0.212 2.562 0.007
C -3.358 1.718 0.504
H 5.622 -2.415 -0.773
H -2.637 1.640 -2.141
O -0.673 2.060 -0.668
C -1.064 0.807 -0.080
C 3.020 -0.476 -1.146
C -2.924 0.680 -1.714
C 0.622 0.218 1.714
H -2.402 -0.108 -2.260
H -3.064 2.703 0.144
H -4.021 -0.946 0.143
H -2.788 -0.813 1.400
H -1.234 1.059 2.110
C 1.971 0.077 -0.428
H 2.405 -1.575 2.486
H -4.426 1.595 0.323
H -3.204 1.682 1.583
H 1.371 0.847 -0.892
N 4.866 -2.040 -1.320
H -0.593 0.016 -0.672
H 5.204 -1.484 -2.087
C 1.711 -0.319 0.891
C 3.852 -1.441 -0.574
H 0.812 0.182 2.782
H -3.996 0.541 -1.861
C 2.569 -1.266 1.461

Structure: CC(C)(C)[C@@H](O)/C=C\c1ccc(N)cc1

15
C6H6N2S
C -0.257 0.123 -0.319
C -0.802 1.446 0.126
H -1.879 1.504 -0.011
H -0.264 2.633 1.890
C 1.052 -2.112 -0.882
C -0.399 1.597 1.594
C -0.021 -1.684 -1.643
C 0.820 -0.335 0.463
N -0.686 -0.546 -1.371
H 1.578 -3.023 -1.131
H -0.340 2.232 -0.476
H -1.131 1.132 2.251
N 1.493 -1.438 0.194
S 1.193 0.724 1.809
H -0.358 -2.254 -2.496

Structure: c1cnc2c(n1)CCS2